# Computed bond dissociation enthalpy by substituent (isolated molecules, 298.15 K, machine-learned potential, ±0.5 kcal/mol)

substituent: molecule; product; bond dissociation enthalpy (kcal/mol)
methylthio: CSC1CCCCO1; CS[C]1CCCCO1 + [H]; 92.2
cyclopropyl: C1CCC(C2CC2)OC1; C1CC[C](C2CC2)OC1 + [H]; 93.5
amino: NC1CCCCO1; N[C]1CCCCO1 + [H]; 94.1
methyl: CC1CCCCO1; C[C]1CCCCO1 + [H]; 94.9
tert-butyl: CC(C)(C)C1CCCCO1; CC(C)(C)[C]1CCCCO1 + [H]; 95.1
methoxy: COC1CCCCO1; CO[C]1CCCCO1 + [H]; 95.4
trifluoromethyl: FC(F)(F)C1CCCCO1; FC(F)(F)[C]1CCCCO1 + [H]; 95.6
acetoxy: CC(=O)OC1CCCCO1; CC(=O)O[C]1CCCCO1 + [H]; 98.1